**Geometry and vibrations of CC(C)[C@]12CC[C@H]1COC[C@@]2(Br)C[C@H](O)C(N)=O, C13H22BrNO3 (calculated, gas phase, Å, at the energy minimum)**

40
C13H22BrNO3
C -0.49 2.05 1.27
C 2.22 1.46 -0.93
H -0.21 -2.08 -1.15
H -3.39 1.43 -1.22
C 1.32 -1.34 0.22
H -1.77 -1.09 1.09
C 2.53 -1.61 -0.68
H 2.29 -1.46 -1.73
H 1.79 1.91 2.52
N -3.36 -2.07 -0.75
H 2.83 -2.65 -0.56
O -2.44 1.40 -1.05
H -2.44 0.49 1.40
H 1.61 -1.58 1.24
C 1.85 2.21 1.47
O -4.50 -0.15 -1.13
Br 0.04 -0.22 2.96
H -0.55 -2.44 0.56
H 3.03 0.98 -1.47
O 0.65 2.84 1.06
C 2.14 1.04 0.56
H -4.18 -2.63 -0.91
H -1.21 2.36 0.52
H 2.99 0.49 0.96
H -0.92 2.24 2.26
H 3.39 -0.99 -0.43
H 0.78 0.11 -2.01
C -1.71 -0.05 0.79
C 0.23 -2.34 -0.19
H -2.48 -2.52 -0.62
C 0.89 0.15 0.24
H 0.68 -3.33 -0.31
C -2.18 0.08 -0.67
C -3.46 -0.73 -0.87
C 0.84 0.81 -1.18
H 2.25 2.53 -1.09
H -1.42 -0.34 -1.34
C -0.32 0.52 1.12
H 2.63 2.96 1.37
H 0.05 1.54 -1.28

Vibrational wavenumbers, cm⁻¹: 47, 61, 73, 82, 99, 122, 134, 149, 193, 222, 225, 242, 258, 265, 274, 286, 300, 311, 326, 339, 359, 387, 415, 446, 465, 496, 503, 529, 549, 561, 588, 650, 666, 695, 740, 765, 794, 838, 864, 891, 897, 926, 940, 950, 968, 974, 983, 1001, 1011, 1040, 1070, 1079, 1101, 1105, 1130, 1139, 1156, 1166, 1177, 1182, 1208, 1223, 1234, 1262, 1265, 1277, 1288, 1293, 1315, 1336, 1341, 1352, 1361, 1364, 1370, 1392, 1398, 1402, 1423, 1436, 1474, 1476, 1482, 1495, 1504, 1511, 1513, 1518, 1522, 1533, 1634, 1764, 3022, 3027, 3033, 3041, 3042, 3052, 3063, 3069, 3072, 3078, 3092, 3097, 3109, 3125, 3127, 3128, 3141, 3144, 3159, 3601, 3654, 3737
Zero-point energy: 217.0 kcal/mol
Entropy at 298.15 K (vibrations below 60 cm^-1 counted as 60): 576.8 J/(mol K)
Rotational constants (GHz): 0.427, 0.267, 0.254